Computed bond dissociation enthalpy by substituent (isolated molecules, 298.15 K, from a machine-learned potential, ±2 kJ/mol)

substituent: molecule; product; bond dissociation enthalpy (kJ/mol)
- isopropyl: CCc1ccc(C(C)C)cc1; CCc1[c]cc(C(C)C)cc1 + [H]; 469.5
- amino: CCc1ccc(N)cc1; CCc1[c]cc(N)cc1 + [H]; 469.7
- methyl: CCc1ccc(C)cc1; CCc1[c]cc(C)cc1 + [H]; 469.9
- dihydroxyboryl: CCc1ccc(B(O)O)cc1; CCc1[c]cc(B(O)O)cc1 + [H]; 469.9
- acetamido: CCc1ccc(NC(C)=O)cc1; CCc1[c]cc(NC(C)=O)cc1 + [H]; 470.3
- phenyl: CCc1ccc(-c2ccccc2)cc1; CCc1[c]cc(-c2ccccc2)cc1 + [H]; 470.5
- ethynyl: C#Cc1ccc(CC)cc1; C#Cc1c[c]c(CC)cc1 + [H]; 471.6
- methoxycarbonyl: CCc1ccc(C(=O)OC)cc1; CCc1[c]cc(C(=O)OC)cc1 + [H]; 471.9
- methylsulfonyl: CCc1ccc(S(C)(=O)=O)cc1; CCc1[c]cc(S(C)(=O)=O)cc1 + [H]; 473.0
- trifluoromethyl: CCc1ccc(C(F)(F)F)cc1; CCc1[c]cc(C(F)(F)F)cc1 + [H]; 473.3
- cyano: CCc1ccc(C#N)cc1; CCc1[c]cc(C#N)cc1 + [H]; 473.6